Calculated tautomeric equilibria (gas phase, 298.15 K, ±0.03 eV)

tautomer A	tautomer B	ΔH (A to B) (eV)	ΔG (A to B) (eV)
O=C1CC(Cc2ccccc2)CCN1CO	OCN1CCC(Cc2ccccc2)C=C1O	1.032	1.030